# Conformers, computed (gas phase, atoms numbered as in the SMILES, hydrogens last, from a machine-learned potential, ±0.004 eV)

## COc1ccc(/C=N\CN(C)C)cc1

conformer: shape, ΔE (eV)
- 1: C1-O2-C3-C4 0°; C5-C6-C7-N8 33°; C7-N8-C9-N10 151°; N8-C9-N10-C11 63°, 0.000
- 2: C1-O2-C3-C4 -1°; C5-C6-C7-N8 148°; C7-N8-C9-N10 -150°; N8-C9-N10-C11 -63°, 0.003
- 3: C1-O2-C3-C4 180°; C5-C6-C7-N8 144°; C7-N8-C9-N10 95°; N8-C9-N10-C11 62°, 0.022
- 4: C1-O2-C3-C4 -1°; C5-C6-C7-N8 145°; C7-N8-C9-N10 95°; N8-C9-N10-C11 61°, 0.024

## COc1ccc(/C=N/COc2ccccc2)cc1

- 1: C1-O2-C3-C4 0°; C5-C6-C7-N8 178°; C7-N8-C9-O10 4°; N8-C9-O10-C11 81°; C9-O10-C11-C12 -10°, 0.000
- 2: C1-O2-C3-C4 -179°; C5-C6-C7-N8 1°; C7-N8-C9-O10 5°; N8-C9-O10-C11 81°; C9-O10-C11-C12 170°, 0.001
- 3: C1-O2-C3-C4 -1°; C5-C6-C7-N8 0°; C7-N8-C9-O10 4°; N8-C9-O10-C11 81°; C9-O10-C11-C12 171°, 0.009
- 4: C1-O2-C3-C4 179°; C5-C6-C7-N8 2°; C7-N8-C9-O10 123°; N8-C9-O10-C11 76°; C9-O10-C11-C12 -9°, 0.098
- 5: C1-O2-C3-C4 180°; C5-C6-C7-N8 180°; C7-N8-C9-O10 118°; N8-C9-O10-C11 77°; C9-O10-C11-C12 -10°, 0.103

## COc1ccc(/C=N\COc2ccccc2)cc1

- 1: C1-O2-C3-C4 0°; C5-C6-C7-N8 150°; C7-N8-C9-O10 86°; N8-C9-O10-C11 76°; C9-O10-C11-C12 167°, 0.000
- 2: C1-O2-C3-C4 -179°; C5-C6-C7-N8 27°; C7-N8-C9-O10 154°; N8-C9-O10-C11 75°; C9-O10-C11-C12 172°, 0.006
- 3: C1-O2-C3-C4 0°; C5-C6-C7-N8 33°; C7-N8-C9-O10 149°; N8-C9-O10-C11 75°; C9-O10-C11-C12 172°, 0.006
- 4: C1-O2-C3-C4 1°; C5-C6-C7-N8 -33°; C7-N8-C9-O10 -155°; N8-C9-O10-C11 74°; C9-O10-C11-C12 1°, 0.009

## COc1ccc(/C=N/C[Si](C)(C)C)cc1

- 1: C1-O2-C3-C4 -179°; C5-C6-C7-N8 -1°; C7-N8-C9-Si10 -109°; N8-C9-Si10-C11 -62°, 0.000
- 2: C1-O2-C3-C4 1°; C5-C6-C7-N8 -178°; C7-N8-C9-Si10 107°; N8-C9-Si10-C11 -65°, 0.000
- 3: C1-O2-C3-C4 0°; C5-C6-C7-N8 -1°; C7-N8-C9-Si10 -109°; N8-C9-Si10-C11 58°, 0.006
- 4: C1-O2-C3-C4 -1°; C5-C6-C7-N8 -2°; C7-N8-C9-Si10 105°; N8-C9-Si10-C11 178°, 0.007

## COc1ccc(/C=N/Cc2ccc(C)cc2)cc1

- 1: C1-O2-C3-C4 0°; C5-C6-C7-N8 180°; C7-N8-C9-C10 121°; N8-C9-C10-C11 -16°, 0.000
- 2: C1-O2-C3-C4 0°; C5-C6-C7-N8 178°; C7-N8-C9-C10 -2°; N8-C9-C10-C11 88°, 0.001
- 3: C1-O2-C3-C4 179°; C5-C6-C7-N8 2°; C7-N8-C9-C10 118°; N8-C9-C10-C11 76°, 0.005
- 4: C1-O2-C3-C4 0°; C5-C6-C7-N8 175°; C7-N8-C9-C10 113°; N8-C9-C10-C11 -44°, 0.007
- 5: C1-O2-C3-C4 -179°; C5-C6-C7-N8 179°; C7-N8-C9-C10 125°; N8-C9-C10-C11 24°, 0.011

## COc1ccc(/C=N\Cc2ccc(C)cc2)cc1

- 1: C1-O2-C3-C4 179°; C5-C6-C7-N8 142°; C7-N8-C9-C10 103°; N8-C9-C10-C11 -157°, 0.000
- 2: C1-O2-C3-C4 180°; C5-C6-C7-N8 -40°; C7-N8-C9-C10 103°; N8-C9-C10-C11 24°, 0.003
- 3: C1-O2-C3-C4 179°; C5-C6-C7-N8 -42°; C7-N8-C9-C10 103°; N8-C9-C10-C11 -160°, 0.004
- 4: C1-O2-C3-C4 0°; C5-C6-C7-N8 141°; C7-N8-C9-C10 105°; N8-C9-C10-C11 30°, 0.005